**Conformers, calculated (isolated molecules, atoms numbered as in the SMILES, hydrogens last, from a machine-learned potential, ±0.4 kJ/mol)**

**N#CC[C@@H]1NC(=O)[C@@H]1c1cccs1**

conformer,shape,relative energy (kJ/mol)
1,C2-C3-C4-N5 -65°; C6-C8-C9-C10 0°,0.00
2,C2-C3-C4-N5 -67°; C6-C8-C9-C10 170°,4.42
3,C2-C3-C4-N5 -175°; C6-C8-C9-C10 -9°,5.49

**N#CC[C@@H]1NC(=O)[C@H]1c1cccs1**

conformer,shape,relative energy (kJ/mol)
1,C2-C3-C4-N5 -66°; C6-C8-C9-C10 -5°,0.00
2,C2-C3-C4-N5 170°; C6-C8-C9-C10 -9°,2.46
3,C2-C3-C4-N5 -66°; C6-C8-C9-C10 -137°,2.90
4,C2-C3-C4-N5 54°; C6-C8-C9-C10 -4°,3.29
5,C2-C3-C4-N5 167°; C6-C8-C9-C10 -164°,4.49

**N#Cc1ccc([C@@H]2C(=O)N[C@@H]2CCO)cc1**

conformer,shape,relative energy (kJ/mol)
1,C5-C6-C7-C8 0°; N10-C11-C12-C13 75°; C11-C12-C13-O14 -59°; C12-C13-O14-H26 -176°,0.00
2,C5-C6-C7-C8 5°; N10-C11-C12-C13 71°; C11-C12-C13-O14 -61°; C12-C13-O14-H26 -72°,2.46
3,C5-C6-C7-C8 2°; N10-C11-C12-C13 66°; C11-C12-C13-O14 58°; C12-C13-O14-H26 176°,4.26
4,C5-C6-C7-C8 -157°; N10-C11-C12-C13 179°; C11-C12-C13-O14 -60°; C12-C13-O14-H26 -178°,6.31

**N#Cc1ccc([C@@H]2C(=O)N[C@H]2CCO)cc1**

conformer,shape,relative energy (kJ/mol)
1,C5-C6-C7-C8 145°; N10-C11-C12-C13 -75°; C11-C12-C13-O14 58°; C12-C13-O14-H26 177°,0.00
2,C5-C6-C7-C8 133°; N10-C11-C12-C13 171°; C11-C12-C13-O14 61°; C12-C13-O14-H26 172°,0.13
3,C5-C6-C7-C8 143°; N10-C11-C12-C13 -71°; C11-C12-C13-O14 60°; C12-C13-O14-H26 73°,2.64
4,C5-C6-C7-C8 -166°; N10-C11-C12-C13 -71°; C11-C12-C13-O14 61°; C12-C13-O14-H26 73°,2.99
5,C5-C6-C7-C8 138°; N10-C11-C12-C13 -68°; C11-C12-C13-O14 -60°; C12-C13-O14-H26 -177°,3.47